## Computed geometry (isolated molecules, Å, at the energy minimum)

49
C17H28N2O2
H 2.406 -1.005 5.402
C 2.539 -0.868 3.253
H -1.132 -2.591 2.954
H 3.604 -0.636 3.260
H -0.124 -0.413 5.349
C 1.890 -0.509 4.580
H 0.365 1.316 0.579
H 0.165 3.914 -6.002
C -0.705 1.547 -2.590
C -1.232 -1.414 -1.886
C 0.301 2.414 -3.284
C 0.418 -0.922 4.552
N -0.139 0.618 1.112
C -1.001 -0.197 -1.010
H -1.218 -0.165 3.353
C -0.166 3.804 -3.764
N 1.916 -0.169 2.122
H 0.346 -1.992 4.760
C 0.617 3.574 -5.074
C -1.406 -2.825 0.187
C -2.061 -2.455 -1.139
H 1.982 0.567 4.746
H 2.508 0.596 1.830
H -1.727 -1.107 -2.806
H -1.241 3.787 -3.933
H 0.098 4.659 -3.147
H -0.258 -1.836 -2.151
H -1.942 0.313 -0.800
O -1.885 1.542 -2.841
C -0.500 -1.911 2.376
C 0.579 2.061 -4.771
O -0.127 0.741 -1.682
H 0.590 1.307 2.896
H -2.193 -3.339 -1.764
H 2.454 -1.949 3.103
C -0.316 -0.570 0.286
H 0.649 -1.040 0.045
H 1.225 2.457 -2.712
H 0.445 -2.429 2.190
H 1.461 1.463 -4.985
H -2.130 -1.111 1.250
C 0.562 0.352 2.358
H -0.449 -3.322 -0.002
C -0.249 -0.641 3.188
H -2.029 -3.535 0.736
H -0.300 1.593 -5.213
H 1.631 3.964 -5.006
C -1.164 -1.589 1.043
H -3.059 -2.050 -0.949

Structure: O=C(O[C@H]1CCC[C@H]2C[C@H]3CCCN[C@H]3N[C@@H]21)C1CCC1

39
C15H21NO2
C 0.418 -0.075 -3.414
N 1.943 1.491 -3.818
H 0.348 0.077 2.643
H -2.605 -2.088 1.766
H 1.772 1.218 1.014
C 1.618 0.948 -5.019
H -3.131 0.564 1.371
H 0.001 2.539 2.086
H 0.217 -0.644 -5.563
H 1.576 -1.339 0.318
H 2.076 1.291 -5.929
C 1.119 -1.436 1.303
H -0.124 -2.434 3.439
C 0.670 -0.033 -4.804
C -1.245 -0.477 1.348
H -1.131 -3.655 2.693
C -0.665 -2.685 2.523
C 1.412 1.318 -1.451
H -1.730 1.753 -0.306
H 1.017 -3.585 1.494
C -1.739 -1.624 2.243
H -2.021 1.036 2.645
C 0.723 1.011 0.797
C 1.223 0.882 -2.828
H 2.603 2.227 -3.637
H -0.207 -2.911 0.439
O 2.193 2.190 -1.131
H -0.264 -0.719 -2.888
H 0.249 3.064 0.426
C 0.242 -0.200 1.587
C 0.331 -2.745 1.375
C -0.127 2.246 1.040
O 0.629 0.644 -0.603
C -2.081 0.779 1.582
C -1.598 1.965 0.758
H 1.933 -1.465 2.030
H -2.095 -1.206 3.188
H -1.358 -0.771 0.299
H -2.194 2.850 0.983

Structure: O=C(O[C@H]1CCC[C@@H]2CCCC[C@H]21)c1ccc[nH]1

43
C16H22N2O2S
H -0.494 -3.991 1.631
C 0.389 -0.700 -2.232
H 2.865 1.004 0.388
H -2.994 -2.259 1.896
H -1.946 -4.081 0.643
O -0.887 2.393 -0.017
C -2.118 -2.748 2.333
H -0.830 0.238 -0.691
N 2.040 6.143 -1.593
H -0.497 -2.222 3.641
C -0.651 -0.695 2.146
N 2.483 5.015 -2.149
C -0.085 -2.932 -0.978
C -0.304 -2.062 -2.217
C 0.217 0.130 -0.968
C 1.026 -0.481 0.197
H 1.462 -0.827 -2.400
H 0.004 -0.121 -3.073
H 0.019 -2.606 -3.106
H 2.288 2.992 -2.352
C 0.185 -1.412 1.085
H -1.911 -1.200 3.825
H -0.532 4.920 0.226
S 1.894 0.719 1.263
C 0.097 2.473 -0.705
C 0.314 4.929 -0.444
O 0.711 1.442 -1.301
H -1.591 -1.735 -0.064
H 1.821 -1.078 -0.249
C -1.292 -1.712 3.088
H 0.906 -2.050 1.611
H -1.421 -0.090 1.657
H -0.532 -3.908 -1.176
H -1.381 -1.909 -2.326
C 0.994 6.099 -0.770
C -0.737 -2.336 0.274
H 0.980 -3.114 -0.810
C -1.313 -3.396 1.212
C 0.774 3.763 -1.016
H 0.698 7.054 -0.360
H -0.036 -0.008 2.728
H -2.490 -3.507 3.022
C 1.875 3.865 -1.869

Structure: O=C(O[C@H]1CCC[C@H]2CCCC[C@@H]2[C@@H]1S)c1ccnnc1

43
C16H22N2O2S
C 3.798 -0.569 -0.983
H -0.169 -1.539 -3.627
C -1.124 -0.084 -0.007
H 1.207 0.393 -2.793
C 2.686 0.356 -0.506
N -4.020 2.128 4.153
O -0.640 -0.824 2.526
H 0.549 0.797 0.927
H 3.774 -1.493 -0.398
H 3.742 0.010 -3.049
N -3.850 1.722 5.411
H -0.450 -2.030 -1.975
C 1.301 -0.242 -0.756
H 2.104 -1.685 -3.780
C -1.411 -0.164 -2.560
H 2.801 0.569 0.560
C -2.335 0.587 3.410
H -2.872 0.507 6.722
H 0.938 2.905 -0.076
C -1.517 -0.020 2.322
C -3.290 1.581 3.184
H 2.139 -2.441 -2.196
H 2.758 1.311 -1.036
H 1.256 -1.198 -0.214
C -2.155 0.172 4.711
C -2.949 0.779 5.679
C -2.065 0.040 -1.191
H -3.476 1.958 2.190
H 4.388 -1.602 -2.788
H -2.191 -0.489 -3.249
H -1.429 -0.590 4.955
C 2.234 -1.481 -2.715
H -0.908 -1.130 0.208
C 0.223 0.632 -0.099
H -2.859 -0.694 -1.043
C 3.619 -0.902 -2.457
H -1.051 0.793 -2.942
S 0.019 2.298 -0.831
C -0.248 -1.157 -2.606
O -1.874 0.435 1.120
C 1.112 -0.553 -2.245
H 4.771 -0.108 -0.808
H -2.534 1.023 -1.149

Structure: O=C(O[C@H]1CCC[C@@H]2CCCC[C@H]2[C@H]1S)c1ccnnc1

52
C19H30O2S
H 0.989 -1.631 2.430
H -3.473 -0.796 2.867
H 3.718 1.276 1.258
C 1.268 2.222 -1.818
H -0.782 -3.364 1.042
H 2.268 2.654 -1.796
H 3.806 -0.036 -0.967
C 0.152 1.035 2.602
H 2.195 0.691 -2.974
H 0.700 -1.813 4.181
H 0.806 -0.249 -0.452
C -2.875 -3.350 1.641
O -0.183 2.164 2.858
H -3.427 -3.537 2.567
C -1.086 -2.225 2.833
H -1.111 1.191 -4.577
C 0.416 3.053 -2.795
H 0.083 3.191 -4.924
C -2.943 -0.778 1.911
H -4.413 -2.028 0.912
C -1.370 -3.424 1.962
H -0.951 -0.913 1.165
H 1.619 2.484 -4.476
C -0.056 1.113 -4.311
H -3.212 0.145 1.396
C -1.460 -0.922 2.137
C 3.011 1.380 0.433
H 3.024 -0.761 0.418
H -0.637 3.002 -2.502
C 0.085 0.350 -2.987
C 1.665 -0.225 -1.124
C -3.332 -2.001 1.058
H -3.151 -4.147 0.948
C 2.933 0.042 -0.315
H 1.851 2.658 1.738
H -1.019 0.049 4.057
H 0.429 0.556 -5.114
H -1.135 -4.375 2.445
H 0.709 4.100 -2.727
H 1.750 -1.226 -1.555
C 0.559 2.516 -4.213
C -0.508 -0.198 3.128
H 3.401 2.172 -0.204
C 0.249 -1.556 3.226
H -1.694 -2.299 3.742
H -2.886 -1.877 0.067
C 1.699 1.855 1.022
O 1.141 0.737 1.731
H 0.070 -0.726 -3.166
S 0.505 2.513 -0.191
C 1.365 0.744 -2.258
H -0.760 0.567 -2.328

Structure: O=C(O[C@H]1CCC[C@H]2CCCC[C@H]2S1)[C@@H]1C[C@@H]2CCCC[C@H]21